# Electron affinities of radicals (calculated, isolated molecules, 298.15 K, ±2 kJ/mol)

radical: anion; electron affinity (kJ/mol)
- [NH]CCCCC[N+](=O)[O-]: [NH-]CCCCC[N+](=O)[O-]; 107
- [O]C(=O)CCCCCO: O=C([O-])CCCCCO; 374
- O=C(O)[CH]CCCCO: O=C(O)[CH-]CCCCO; 208
- [O]C(=O)CCCCS: O=C([O-])CCCCS; 343
- O=C(O)[CH]CCCS: O=C(O)[CH-]CCCS; 181
- O=C(O)CCCC[S]: O=C(O)CCCC[S-]; 271